Bond lengths and angles of CC(=O)N/C=N/C(=O)CCCO (calculated, isolated molecules, atoms numbered as in the SMILES, hydrogens last):

| bond | length (Å) |
| --- | --- |
| C1-C2 | 1.503 |
| C2=O3 | 1.208 |
| C2-N4 | 1.393 |
| N4-C5 | 1.360 |
| C5=N6 | 1.279 |
| N6-C7 | 1.411 |
| C7=O8 | 1.215 |
| C7-C9 | 1.505 |
| C9-C10 | 1.520 |
| C10-C11 | 1.520 |
| C11-O12 | 1.418 |

| angle | value (degrees) |
| --- | --- |
| C1-C2-O3 | 123.6 |
| C1-C2-N4 | 117.2 |
| O3-C2-N4 | 119.2 |
| C2-N4-C5 | 127.2 |
| N4-C5-N6 | 120.9 |
| C5-N6-C7 | 114.0 |
| N6-C7-O8 | 123.1 |
| N6-C7-C9 | 112.8 |
| O8-C7-C9 | 124.0 |
| C7-C9-C10 | 114.0 |
| C9-C10-C11 | 112.9 |
| C10-C11-O12 | 113.1 |